Tautomers, calculated (isolated molecules, 298.15 K, ±0.5 kcal/mol)

{"tautomer_a": "NC(=O)COC(=O)c1cccc(C(=O)O)c1", "tautomer_b": "N=C(O)COC(=O)c1cccc(C(=O)O)c1", "delta_h_a_to_b_kcal_per_mol": 12.0, "delta_g_a_to_b_kcal_per_mol": 12.7}
{"tautomer_a": "NC(=O)COC(=O)c1cccc(C(=O)O)c1", "tautomer_b": "NC(O)=COC(=O)c1cccc(C(=O)O)c1", "delta_h_a_to_b_kcal_per_mol": 24.4, "delta_g_a_to_b_kcal_per_mol": 24.6}
{"tautomer_a": "C=Cc1nc(F)c[nH]1", "tautomer_b": "C=Cc1ncc(F)[nH]1", "delta_h_a_to_b_kcal_per_mol": 4.5, "delta_g_a_to_b_kcal_per_mol": 4.3}
{"tautomer_a": "C=Cc1nc(F)c[nH]1", "tautomer_b": "CC=C1N=CC(F)=N1", "delta_h_a_to_b_kcal_per_mol": 6.1, "delta_g_a_to_b_kcal_per_mol": 6.0}
{"tautomer_a": "CC(=O)ON1CCOC(Br)C1", "tautomer_b": "C=C(O)ON1CCOC(Br)C1", "delta_h_a_to_b_kcal_per_mol": 21.8, "delta_g_a_to_b_kcal_per_mol": 22.7}